Vibrations (calculated, isolated molecules, harmonic):

CC(=O)Oc1cc(C(F)(F)F)n[nH]1, C6H5F3N2O2

Vibrational wavenumbers, cm⁻¹: 11, 43, 62, 89, 118, 138, 212, 278, 304, 350, 426, 432, 448, 562, 584, 586, 618, 624, 704, 742, 747, 774, 805, 926, 979, 1025, 1055, 1073, 1111, 1170, 1185, 1231, 1254, 1271, 1322, 1413, 1440, 1479, 1486, 1518, 1539, 1618, 1815, 3070, 3146, 3189, 3293, 3668
Zero-point energy: 74.2 kcal/mol
Entropy at 298.15 K (vibrations below 60 cm^-1 counted as 60): 456.4 J/(mol K)
Rotational constants (GHz): 2.589, 0.350, 0.327

O=C(O[C@@H]1C[C@@H]2CCCCC[C@@H]2S1)c1cccs1, C14H18O2S2

Vibrational wavenumbers, cm⁻¹: 24, 32, 51, 69, 86, 114, 140, 177, 222, 235, 246, 255, 296, 330, 352, 386, 397, 425, 468, 470, 482, 507, 567, 575, 657, 673, 682, 730, 756, 771, 774, 801, 806, 834, 852, 867, 869, 881, 895, 925, 930, 948, 989, 1000, 1010, 1034, 1057, 1072, 1084, 1091, 1098, 1112, 1134, 1150, 1168, 1206, 1226, 1235, 1247, 1258, 1262, 1297, 1309, 1311, 1319, 1354, 1358, 1370, 1378, 1379, 1387, 1392, 1397, 1403, 1410, 1461, 1479, 1489, 1489, 1493, 1502, 1511, 1563, 1769, 3011, 3017, 3020, 3024, 3031, 3037, 3042, 3053, 3062, 3068, 3073, 3077, 3084, 3104, 3127, 3220, 3234, 3252
Zero-point energy: 187.8 kcal/mol
Entropy at 298.15 K (vibrations below 60 cm^-1 counted as 60): 541.9 J/(mol K)
Rotational constants (GHz): 0.628, 0.201, 0.174

O=C(O[C@@H]1C[C@@H]2CCCCC[C@H]2S1)c1cccs1, C14H18O2S2

Vibrational wavenumbers, cm⁻¹: 20, 33, 42, 73, 84, 106, 134, 158, 183, 206, 233, 267, 298, 324, 328, 374, 397, 421, 443, 468, 489, 507, 539, 573, 588, 655, 724, 728, 734, 764, 770, 773, 812, 833, 843, 875, 878, 903, 909, 934, 939, 971, 975, 1033, 1041, 1051, 1057, 1073, 1089, 1099, 1108, 1119, 1150, 1156, 1173, 1183, 1230, 1245, 1254, 1261, 1284, 1288, 1295, 1304, 1316, 1338, 1356, 1370, 1376, 1384, 1394, 1398, 1400, 1402, 1409, 1460, 1488, 1490, 1493, 1496, 1505, 1512, 1571, 1774, 3011, 3017, 3023, 3024, 3026, 3030, 3033, 3043, 3056, 3067, 3074, 3076, 3082, 3098, 3120, 3223, 3237, 3251
Zero-point energy: 187.6 kcal/mol
Entropy at 298.15 K (vibrations below 60 cm^-1 counted as 60): 547.9 J/(mol K)
Rotational constants (GHz): 0.994, 0.145, 0.137

O=C(O[C@@H]1C[C@H]2CCCCC[C@H]2S1)c1cccs1, C14H18O2S2

Vibrational wavenumbers, cm⁻¹: 22, 32, 45, 65, 78, 113, 141, 177, 222, 227, 243, 264, 297, 322, 348, 380, 395, 431, 466, 469, 480, 497, 549, 573, 617, 651, 727, 736, 750, 761, 770, 779, 825, 842, 847, 874, 876, 879, 897, 912, 934, 963, 976, 991, 1030, 1044, 1053, 1060, 1092, 1096, 1099, 1114, 1136, 1159, 1182, 1201, 1229, 1234, 1241, 1254, 1273, 1291, 1297, 1305, 1319, 1350, 1366, 1371, 1375, 1384, 1394, 1397, 1399, 1402, 1404, 1460, 1477, 1486, 1488, 1492, 1501, 1508, 1572, 1776, 3014, 3015, 3016, 3021, 3028, 3033, 3048, 3058, 3064, 3065, 3071, 3074, 3079, 3104, 3131, 3222, 3236, 3251
Zero-point energy: 187.7 kcal/mol
Entropy at 298.15 K (vibrations below 60 cm^-1 counted as 60): 544.4 J/(mol K)
Rotational constants (GHz): 0.781, 0.170, 0.152

C1Nc2n[nH]nc2CS1, C4H6N4S

Vibrational wavenumbers, cm⁻¹: 103, 208, 279, 342, 361, 374, 435, 489, 570, 677, 693, 719, 736, 783, 814, 881, 980, 991, 1085, 1164, 1179, 1202, 1227, 1264, 1290, 1306, 1359, 1443, 1476, 1479, 1490, 1578, 1614, 3002, 3058, 3118, 3127, 3584, 3698
Zero-point energy: 71.7 kcal/mol
Entropy at 298.15 K (vibrations below 60 cm^-1 counted as 60): 353.5 J/(mol K)
Rotational constants (GHz): 3.134, 1.222, 0.916

O=C(Cc1ccco1)O/N=C\CCl, C8H8ClNO3

Vibrational wavenumbers, cm⁻¹: 14, 28, 36, 55, 60, 104, 144, 233, 254, 305, 334, 403, 467, 572, 604, 610, 622, 691, 749, 775, 815, 822, 829, 880, 899, 917, 936, 960, 965, 974, 1031, 1084, 1105, 1174, 1186, 1193, 1222, 1245, 1278, 1294, 1334, 1339, 1426, 1453, 1462, 1550, 1650, 1689, 1851, 3073, 3092, 3125, 3146, 3198, 3258, 3269, 3294
Zero-point energy: 95.9 kcal/mol
Entropy at 298.15 K (vibrations below 60 cm^-1 counted as 60): 480.7 J/(mol K)
Rotational constants (GHz): 0.828, 0.485, 0.331